Bond strengths, computed (gas phase, 298.15 K, some bonds left out, ±1.9 kJ/mol):

C=CCCC(=O)SC:

bond: radicals formed; bond dissociation enthalpy (kJ/mol)
C-H: [CH]=CCCC(=O)SC + [H]; 465.0
C-H: C=[C]CCC(=O)SC + [H]; 451.5
C-C: [CH]=C + [CH2]CC(=O)SC; 421.2
C-H: [CH2]SC(=O)CCC=C + [H]; 399.9
C-H: C=CC[CH]C(=O)SC + [H]; 388.3
C-H: C=C[CH]CC(=O)SC + [H]; 359.6
C-C: [CH2]CC=C + CS[C]=O; 348.6
C-S: C=CCCC(=O)[S] + [CH3]; 324.9
C-S: C=CCC[C]=O + C[S]; 314.2
C-C: [CH2]C=C + [CH2]C(=O)SC; 293.6

C=CCCSC(C)=O:

C-C: [CH]=C + [CH2]CSC(C)=O; 417.7
C-H: [CH2]C(=O)SCCC=C + [H]; 405.9
C-H: C=CC[CH]SC(C)=O + [H]; 399.4
C-H: C=C[CH]CSC(C)=O + [H]; 357.4
C-C: C=CCCS[C]=O + [CH3]; 349.3
C-S: [CH2]CC=C + CC(=O)[S]; 327.1
C-S: C=CCC[S] + C[C]=O; 318.0
C-C: [CH2]C=C + [CH2]SC(C)=O; 291.2

C=CCSC(C)=O:

C-H: [CH]=CCSC(C)=O + [H]; 465.9
C-H: C=[C]CSC(C)=O + [H]; 451.8
C-H: [CH2]C(=O)SCC=C + [H]; 406.3
C-C: [CH]=C + [CH2]SC(C)=O; 396.3
C-C: C=CCS[C]=O + [CH3]; 348.8
C-S: C=CC[S] + C[C]=O; 317.1
C-S: [CH2]C=C + CC(=O)[S]; 263.4

CC#CCC(=O)SCN:

C-C: [CH3] + [C]#CCC(=O)SCN; 528.8
C-C: [C]#CC + [CH2]C(=O)SCN; 488.7
N-H: CC#CCC(=O)SC[NH] + [H]; 428.9
C-H: CC#CCC(=O)S[CH]N + [H]; 383.4
C-H: [CH2]C#CCC(=O)SCN + [H]; 381.2
C-H: CC#C[CH]C(=O)SCN + [H]; 347.2
C-N: [CH2]SC(=O)CC#CC + [NH2]; 340.2
C-S: CC#CC[C]=O + NC[S]; 319.6
C-S: CC#CCC(=O)[S] + [CH2]N; 295.2
C-C: [CH2]C#CC + NCS[C]=O; 289.8

CC(=O)NCSC(C)=O:

N-H: CC(=O)[N]CSC(C)=O + [H]; 462.7
C-H: [CH2]C(=O)NCSC(C)=O + [H]; 411.4
C-N: C[C]=O + CC(=O)SC[NH]; 409.0
C-H: [CH2]C(=O)SCNC(C)=O + [H]; 405.5
C-H: CC(=O)N[CH]SC(C)=O + [H]; 384.9
C-N: CC([NH])=O + [CH2]SC(C)=O; 382.4
C-C: [CH3] + CC(=O)SCN[C]=O; 374.1
C-C: CC(=O)NCS[C]=O + [CH3]; 357.0
C-S: CC(=O)NC[S] + C[C]=O; 325.1
C-S: [CH2]NC(C)=O + CC(=O)[S]; 304.4

CC(=O)SCB(O)O:

B-O: CC(=O)SC[B]O + [OH]; 629.0
O-H: CC(=O)SCB([O])O + [H]; 482.6
C-B: [CH2]SC(C)=O + O[B]O; 425.2
C-H: [CH2]C(=O)SCB(O)O + [H]; 405.2
C-H: CC(=O)S[CH]B(O)O + [H]; 383.1
C-C: [CH3] + O=[C]SCB(O)O; 360.0
C-S: CC(=O)[S] + [CH2]B(O)O; 322.2
C-S: C[C]=O + OB(O)C[S]; 322.2

CC(=O)SCBr:

C-H: [CH2]C(=O)SCBr + [H]; 406.7
C-H: CC(=O)S[CH]Br + [H]; 398.2
C-C: [CH3] + O=[C]SCBr; 351.7
C-S: C[C]=O + [S]CBr; 314.2
C-S: CC(=O)[S] + [CH2]Br; 311.6
C-Br: [CH2]SC(C)=O + [Br]; 259.7

CC(=O)SCC(C)(C)C:

C-H: [CH2]C(C)(C)CSC(C)=O + [H]; 428.5
C-H: [CH2]C(=O)SCC(C)(C)C + [H]; 406.0
C-H: CC(=O)S[CH]C(C)(C)C + [H]; 400.6
C-C: C[C](C)CSC(C)=O + [CH3]; 360.0
C-C: [CH3] + CC(C)(C)CS[C]=O; 349.1
C-C: [CH2]SC(C)=O + C[C](C)C; 343.5
C-S: CC(=O)[S] + [CH2]C(C)(C)C; 330.5
C-S: C[C]=O + CC(C)(C)C[S]; 315.8